Computed bond dissociation enthalpies (isolated molecules, 298.15 K, some bonds left out, from a machine-learned potential, ±0.02 eV)

CC(O)C#N:

bond,radicals formed,bond dissociation enthalpy (eV)
C-C,[CH3] (methyl radical) + N#C[CH]O,3.424
C-O,C[CH]C#N + [OH] (hydroxyl radical),3.662
C-H,C[C](O)C#N + [H] (hydrogen atom),3.696
C-H,[CH2]C(O)C#N + [H] (hydrogen atom),4.497
O-H,CC([O])C#N + [H] (hydrogen atom),4.687
C-C,C[CH]O + [C]#N,4.918

CCNS(=O)(=O)c1cccc(S(C)(=O)=O)c1:

bond,radicals formed,bond dissociation enthalpy (eV)
C-S,CCNS(=O)(=O)c1cccc([S](=O)=O)c1 + [CH3] (methyl radical),3.152
N-S,CC[NH] + CS(=O)(=O)c1cccc([S](=O)=O)c1,3.283
C-S,CCNS(=O)(=O)c1c[c]ccc1 + C[S](=O)=O,3.578
C-S,CCN[S](=O)=O + CS(=O)(=O)c1c[c]ccc1,3.660
C-C,[CH3] (methyl radical) + [CH2]NS(=O)(=O)c1cccc(S(C)(=O)=O)c1,3.730
C-N,[CH2]C (ethyl radical) + CS(=O)(=O)c1cccc(S([NH])(=O)=O)c1,3.929
C-H,C[CH]NS(=O)(=O)c1cccc(S(C)(=O)=O)c1 + [H] (hydrogen atom),4.098
N-H,CC[N]S(=O)(=O)c1cccc(S(C)(=O)=O)c1 + [H] (hydrogen atom),4.403
C-H,[CH2]CNS(=O)(=O)c1cccc(S(C)(=O)=O)c1 + [H] (hydrogen atom),4.438
C-H,[CH2]S(=O)(=O)c1cccc(S(=O)(=O)NCC)c1 + [H] (hydrogen atom),4.531
C-H,CCNS(=O)(=O)c1c[c]cc(S(C)(=O)=O)c1 + [H] (hydrogen atom),4.922
C-H,CCNS(=O)(=O)c1[c]ccc(S(C)(=O)=O)c1 + [H] (hydrogen atom),4.976
C-H,CCNS(=O)(=O)c1cc[c]c(S(C)(=O)=O)c1 + [H] (hydrogen atom),4.985
C-H,CCNS(=O)(=O)c1[c]c(S(C)(=O)=O)ccc1 + [H] (hydrogen atom),5.001

CS(=O)(=O)CNc1cccc(-c2ccccc2)c1:

bond,radicals formed,bond dissociation enthalpy (eV)
C-S,C[S](=O)=O + [CH2]Nc1cccc(-c2ccccc2)c1,2.762
C-S,[CH3] (methyl radical) + O=[S](=O)CNc1cccc(-c2ccccc2)c1,2.934
C-N,[CH2]S(C)(=O)=O + [NH]c1cccc(-c2ccccc2)c1,3.335
C-H,CS(=O)(=O)[CH]Nc1cccc(-c2ccccc2)c1 + [H] (hydrogen atom),3.810
N-H,CS(=O)(=O)C[N]c1cccc(-c2ccccc2)c1 + [H] (hydrogen atom),3.831
C-N,CS(=O)(=O)C[NH] + [c]1cccc(-c2ccccc2)c1,4.426
C-H,[CH2]S(=O)(=O)CNc1cccc(-c2ccccc2)c1 + [H] (hydrogen atom),4.520
C-H,CS(=O)(=O)CNc1[c]c(-c2ccccc2)ccc1 + [H] (hydrogen atom),4.846
C-H,CS(=O)(=O)CNc1cccc(-c2[c]cccc2)c1 + [H] (hydrogen atom),4.874
C-H,CS(=O)(=O)CNc1[c]ccc(-c2ccccc2)c1 + [H] (hydrogen atom),4.878
C-H,CS(=O)(=O)CNc1cccc(-c2c[c]ccc2)c1 + [H] (hydrogen atom),4.886
C-H,CS(=O)(=O)CNc1c[c]cc(-c2ccccc2)c1 + [H] (hydrogen atom),4.888
C-H,CS(=O)(=O)CNc1cccc(-c2cc[c]cc2)c1 + [H] (hydrogen atom),4.903
C-H,CS(=O)(=O)CNc1cc[c]c(-c2ccccc2)c1 + [H] (hydrogen atom),4.929
C-C,CS(=O)(=O)CNc1c[c]ccc1 + [c]1ccccc1 (phenyl radical),5.128

NC(=O)CC(=O)C(=O)O:

bond,radicals formed,bond dissociation enthalpy (eV)
C-C,N[C]=O + [CH2]C(=O)C(=O)O,3.396
C-C,NC(=O)C[C]=O + O=[C]O,3.473
C-C,[CH2]C(N)=O + O=[C]C(=O)O,3.600
C-H,NC(=O)[CH]C(=O)C(=O)O + [H] (hydrogen atom),3.903
C-N,[NH2] (amino radical) + O=[C]CC(=O)C(=O)O,4.341
C-O,NC(=O)CC(=O)[C]=O + [OH] (hydroxyl radical),4.569
N-H,[NH]C(=O)CC(=O)C(=O)O + [H] (hydrogen atom),4.901

N#CC1CCN(S)C1:

bond,radicals formed,bond dissociation enthalpy (eV)
N-S,N#CC1CC[N]C1 + [SH] (sulfanyl radical),2.576
S-H,N#CC1CCN([S])C1 + [H] (hydrogen atom),3.031
C-H,N#C[C]1CCN(S)C1 + [H] (hydrogen atom),3.877
C-H,N#CC1C[CH]N(S)C1 + [H] (hydrogen atom),4.002
C-H,N#CC1[CH]N(S)CC1 + [H] (hydrogen atom),4.019
C-H,N#CC1[CH]CN(S)C1 + [H] (hydrogen atom),4.294
C-C,[C]#N + SN1C[CH]CC1,5.091

OC1CC(Cl)C(Br)CS1:

bond,radicals formed,bond dissociation enthalpy (eV)
C-Br,OC1CC(Cl)[CH]CS1 + [Br] (bromine atom),3.013
C-Cl,OC1C[CH]C(Br)CS1 + [Cl] (chlorine atom),3.643
C-O,[OH] (hydroxyl radical) + ClC1C[CH]SCC1Br,3.953
C-H,OC1CC(Cl)C(Br)[CH]S1 + [H] (hydrogen atom),4.011
C-H,O[C]1CC(Cl)C(Br)CS1 + [H] (hydrogen atom),4.047
C-H,OC1CC(Cl)[C](Br)CS1 + [H] (hydrogen atom),4.248
C-H,OC1[CH]C(Cl)C(Br)CS1 + [H] (hydrogen atom),4.348
O-H,[O]C1CC(Cl)C(Br)CS1 + [H] (hydrogen atom),4.526

COCNCC(C)(C)C:

bond,radicals formed,bond dissociation enthalpy (eV)
C-C,[CH2]NCOC + C[C](C)C (tert-butyl radical),3.512
C-O,C[O] (methoxy radical) + [CH2]NCC(C)(C)C,3.584
C-O,[CH3] (methyl radical) + CC(C)(C)CNC[O],3.608
C-N,[CH2]OC + CC(C)(C)C[NH],3.610
C-N,COC[NH] + [CH2]C(C)(C)C,3.684
C-C,COCNC[C](C)C + [CH3] (methyl radical),3.795
C-H,COCN[CH]C(C)(C)C + [H] (hydrogen atom),4.062
C-H,CO[CH]NCC(C)(C)C + [H] (hydrogen atom),4.080
N-H,COC[N]CC(C)(C)C + [H] (hydrogen atom),4.133
C-H,[CH2]OCNCC(C)(C)C + [H] (hydrogen atom),4.157
C-H,[CH2]C(C)(C)CNCOC + [H] (hydrogen atom),4.417

CC(=O)Nc1ncc(C2CC2)cn1:

bond,radicals formed,bond dissociation enthalpy (eV)
C-C,[CH3] (methyl radical) + O=[C]Nc1ncc(C2CC2)cn1,3.836
C-N,C[C]=O (acetyl radical) + [NH]c1ncc(C2CC2)cn1,3.899
C-H,CC(=O)Nc1ncc([C]2CC2)cn1 + [H] (hydrogen atom),4.247
C-H,[CH2]C(=O)Nc1ncc(C2CC2)cn1 + [H] (hydrogen atom),4.248
N-H,CC(=O)[N]c1ncc(C2CC2)cn1 + [H] (hydrogen atom),4.532
C-H,CC(=O)Nc1n[c]c(C2CC2)cn1 + [H] (hydrogen atom),4.581
C-H,CC(=O)Nc1ncc(C2[CH]C2)cn1 + [H] (hydrogen atom),4.702
C-N,CC([NH])=O + [c]1ncc(C2CC2)cn1,4.884
C-C,CC(=O)Nc1nc[c]cn1 + [CH]1CC1,5.011